**Reaction enthalpies from bond strengths (computed, isolated molecules, 298.15 K, bond dissociation enthalpies in kcal/mol, ±0.5 kcal/mol)**

Oc1ccc(-c2cccs2)cc1 + [H][H] (hydrogen) → c1ccsc1 (thiophene) + Oc1ccccc1 (phenol): ΔH -3.2 kcal/mol
  broken: C-C in Oc1ccc(-c2cccs2)cc1 124.3, H-H in [H][H] (hydrogen) 104.1
  formed: C-H in c1ccsc1 (thiophene) 117.9, C-H in Oc1ccccc1 (phenol) 113.7

Oc1ccc(C(F)(F)F)cc1 + C (methane) → Cc1ccc(C(F)(F)F)cc1 + O (water): ΔH -5.5 kcal/mol
  broken: C-O in Oc1ccc(C(F)(F)F)cc1 112.3, C-H in C (methane) 104.7
  formed: C-C in Cc1ccc(C(F)(F)F)cc1 103.9, O-H in O (water) 118.6

Oc1ccc(C2CC2)cc1 + Cl (hydrogen chloride) → Oc1ccc(C2CC2Cl)cc1 + [H][H] (hydrogen): ΔH 16.2 kcal/mol
  broken: C-H in Oc1ccc(C2CC2)cc1 108.1, Cl-H in Cl (hydrogen chloride) 103.0
  formed: C-Cl in Oc1ccc(C2CC2Cl)cc1 90.8, H-H in [H][H] (hydrogen) 104.1

Oc1ccc(Cc2ccccc2)cc1 + Br (hydrogen bromide) → BrCc1ccccc1 + Oc1ccccc1 (phenol): ΔH 6.2 kcal/mol
  broken: C-C in Oc1ccc(Cc2ccccc2)cc1 91.2, Br-H in Br (hydrogen bromide) 87.2
  formed: C-Br in BrCc1ccccc1 58.5, C-H in Oc1ccccc1 (phenol) 113.7

Oc1ccc(F)cc1 + Br (hydrogen bromide) → Oc1ccc(Br)cc1 + F (hydrogen fluoride): ΔH -5.4 kcal/mol
  broken: C-F in Oc1ccc(F)cc1 126.3, Br-H in Br (hydrogen bromide) 87.2
  formed: C-Br in Oc1ccc(Br)cc1 82.6, F-H in F (hydrogen fluoride) 136.3

Oc1ccc(O)cc1 + Cl (hydrogen chloride) → Oc1ccc(O)c(Cl)c1 + [H][H] (hydrogen): ΔH 13.5 kcal/mol
  broken: C-H in Oc1ccc(O)cc1 113.2, Cl-H in Cl (hydrogen chloride) 103.0
  formed: C-Cl in Oc1ccc(O)c(Cl)c1 98.6, H-H in [H][H] (hydrogen) 104.1

Sc1ccc(Br)cc1 + Cl (hydrogen chloride) → Clc1ccc(Br)cc1 + S (hydrogen sulfide): ΔH 3.1 kcal/mol
  broken: C-S in Sc1ccc(Br)cc1 87.9, Cl-H in Cl (hydrogen chloride) 103.0
  formed: C-Cl in Clc1ccc(Br)cc1 96.9, S-H in S (hydrogen sulfide) 90.9

Sc1ccc(C2CC2)cc1 + O (water) → OC1CC1 (hydroxycyclopropane) + Sc1ccccc1 (thiophenol): ΔH 15.6 kcal/mol
  broken: C-C in Sc1ccc(C2CC2)cc1 113.1, O-H in O (water) 118.6
  formed: C-O in OC1CC1 (hydroxycyclopropane) 102.7, C-H in Sc1ccccc1 (thiophenol) 113.4